Heats of reaction, calculated (isolated molecules, 298.15 K, ±4 kJ/mol)

reaction: heat of reaction (kJ/mol), Gibbs energy of reaction (kJ/mol), log10 K
NC(C(=O)NCCl)c1ccccc1 + O[N+](=O)[O-] → NC(C(=O)NCCl)c1ccccc1[N+](=O)[O-] + O: -117.7, -109.3, 19.1
NC(C(=O)NCCl)c1ccccc1 + O[N+](=O)[O-] → NC(C(=O)NCCl)c1cccc([N+](=O)[O-])c1 + O: -124.3, -117.3, 20.5
NC(C(=O)NCCl)c1ccccc1 + ClCl → NC(C(=O)NCCl)c1cccc(Cl)c1 + Cl: -121.9, -118.9, 20.8
NC(C(=O)NCCl)c1ccccc1 + O → NC(C(=O)O)c1ccccc1 + NCCl: 20.2, 12.1, -2.1